**Vibrations (calculated, isolated molecules, harmonic)**

**NCc1cc(C=O)cc(-c2ccccc2)c1, C14H13NO**

Frequencies (harmonic, cm-1): 39, 50, 66, 84, 122, 145, 177, 229, 234, 277, 287, 298, 364, 411, 416, 451, 506, 525, 575, 621, 634, 642, 708, 711, 723, 776, 849, 859, 864, 902, 930, 934, 950, 972, 990, 1000, 1007, 1015, 1018, 1022, 1050, 1081, 1102, 1103, 1166, 1174, 1181, 1202, 1228, 1272, 1308, 1326, 1339, 1353, 1364, 1408, 1430, 1456, 1492, 1495, 1517, 1538, 1626, 1646, 1647, 1655, 1661, 1754, 2927, 3005, 3063, 3169, 3178, 3182, 3189, 3190, 3193, 3199, 3209, 3503, 3592
Zero-point energy: 619.4 kJ/mol
Entropy at 298.15 K (vibrations below 60 cm^-1 counted as 60): 495.6 J/(mol K)
Rotational constants (GHz): 0.766, 0.325, 0.236

**C=CC[N@@]1C[C@@H]1CN, C6H12N2**

Frequencies (harmonic, cm-1): 65, 72, 115, 134, 237, 279, 335, 402, 425, 448, 507, 650, 773, 854, 881, 909, 928, 944, 946, 990, 1025, 1058, 1086, 1098, 1114, 1127, 1163, 1207, 1233, 1269, 1298, 1313, 1360, 1366, 1397, 1448, 1462, 1488, 1497, 1515, 1662, 1696, 2965, 3049, 3058, 3092, 3109, 3114, 3142, 3162, 3208, 3236, 3492, 3576
Zero-point energy: 466.4 kJ/mol
Entropy at 298.15 K (vibrations below 60 cm^-1 counted as 60): 390.6 J/(mol K)
Rotational constants (GHz): 2.700, 1.507, 1.074

**CC(=O)COS(C)(=O)=O, C4H8O4S**

Frequencies (harmonic, cm-1): 46, 65, 107, 121, 205, 212, 293, 311, 317, 356, 450, 484, 526, 546, 637, 732, 821, 827, 868, 977, 994, 1005, 1095, 1103, 1208, 1221, 1300, 1366, 1392, 1412, 1414, 1460, 1466, 1474, 1476, 1487, 1799, 3046, 3071, 3074, 3117, 3125, 3168, 3177, 3201
Zero-point energy: 338.3 kJ/mol
Entropy at 298.15 K (vibrations below 60 cm^-1 counted as 60): 415.4 J/(mol K)
Rotational constants (GHz): 3.013, 0.947, 0.878

**CC(=O)NCSSCc1ccncc1, C9H12N2OS2**

Frequencies (harmonic, cm-1): 28, 43, 56, 57, 78, 104, 106, 118, 183, 224, 252, 303, 343, 363, 385, 475, 501, 530, 538, 576, 596, 640, 677, 687, 720, 770, 829, 848, 858, 900, 918, 986, 990, 1006, 1010, 1024, 1058, 1093, 1101, 1136, 1142, 1232, 1241, 1252, 1267, 1269, 1274, 1326, 1372, 1406, 1447, 1470, 1480, 1481, 1495, 1531, 1542, 1611, 1647, 1744, 3056, 3072, 3079, 3139, 3142, 3151, 3159, 3170, 3172, 3189, 3191, 3634
Zero-point energy: 535.3 kJ/mol
Entropy at 298.15 K (vibrations below 60 cm^-1 counted as 60): 518.8 J/(mol K)
Rotational constants (GHz): 0.923, 0.349, 0.277

**CN([SiH3])C(=O)O, C2H7NO2Si**

Frequencies (harmonic, cm-1): 111, 120, 175, 180, 229, 317, 469, 565, 581, 698, 706, 720, 804, 968, 968, 969, 984, 1158, 1165, 1237, 1267, 1440, 1495, 1504, 1528, 1767, 2259, 2286, 2290, 3053, 3124, 3151, 3808
Zero-point energy: 251.8 kJ/mol
Entropy at 298.15 K (vibrations below 60 cm^-1 counted as 60): 355.3 J/(mol K)
Rotational constants (GHz): 4.311, 2.529, 1.641

**C=C[C@@H](S/C=C/O)C(C)(C)C, C9H16OS**

Frequencies (harmonic, cm-1): 41, 48, 64, 99, 149, 189, 213, 230, 256, 266, 276, 284, 307, 323, 352, 378, 410, 439, 465, 478, 512, 642, 764, 802, 807, 889, 912, 928, 951, 953, 963, 968, 996, 1013, 1043, 1054, 1131, 1151, 1185, 1214, 1252, 1265, 1282, 1316, 1327, 1334, 1372, 1402, 1406, 1432, 1459, 1485, 1488, 1492, 1509, 1512, 1523, 1667, 1681, 3026, 3029, 3033, 3037, 3098, 3102, 3106, 3112, 3116, 3124, 3133, 3140, 3160, 3223, 3234, 3816
Zero-point energy: 609.1 kJ/mol
Entropy at 298.15 K (vibrations below 60 cm^-1 counted as 60): 484.3 J/(mol K)
Rotational constants (GHz): 1.666, 0.544, 0.470